## Proton affinities (calculated, isolated molecules, 298.15 K, machine-learned potential, ±0.6 kcal/mol)

### OCCC(CO)CC1CCC(F)CC1

ion formed: atom; proton affinity (kcal/mol)
OCCC(C[OH2+])CC1CCC(F)CC1: O; 211.5
OCC(CC[OH2+])CC1CCC(F)CC1: O; 209.9

### OCCC(Cl)N(CO)c1nnon1

OCCC(Cl)N(CO)c1nno[nH+]1: N; 202.5
OCCC(Cl)N(C[OH2+])c1nnon1: O; 202.1
OCCC(Cl)N(CO)c1non[nH+]1: N; 199.1
OCN(c1nnon1)C(Cl)CC[OH2+]: O; 198.6
OCCC(Cl)N(CO)c1n[nH+]on1: N; 180.2

### OCCC(F)(F)Nc1ncns1

OCCC(F)(F)Nc1[nH+]cns1: N; 219.4
OCCC(F)(F)Nc1nc[nH+]s1: N; 217.4
OCCC(F)(F)[NH2+]c1ncns1: N; 197.0

### OCCC1(Cc2cccc3c2NCNC3)CCC2CCC2O1

OCCC1(Cc2cccc3c2[NH2+]CNC3)CCC2CCC2O1: N; 235.7
OCCC1(Cc2cccc3c2NC[NH2+]C3)CCC2CCC2O1: N; 230.5